# Calculated acidities (isolated molecules, 298.15 K, machine-learned potential, ±0.02 eV)

## CC(C)CC(N)C#N

{"ion_formed": "CC(C)C[C-](N)C#N", "atom": "C", "deprotonation_enthalpy_ev": 16.225}
{"ion_formed": "CC(C)CC([NH-])C#N", "atom": "N", "deprotonation_enthalpy_ev": 16.321}

## N#CC(N)C(=O)NCC(=O)O

{"ion_formed": "N#CC(N)C(=O)NCC(=O)[O-]", "atom": "O", "deprotonation_enthalpy_ev": 14.145}
{"ion_formed": "N#CC(N)C(=O)[N-]CC(=O)O", "atom": "N", "deprotonation_enthalpy_ev": 14.168}
{"ion_formed": "N#C[C-](N)C(=O)NCC(=O)O", "atom": "C", "deprotonation_enthalpy_ev": 14.192}
{"ion_formed": "N#CC(N)C(=O)N[CH-]C(=O)O", "atom": "C", "deprotonation_enthalpy_ev": 15.114}

## CCCCCOC(C)=O

{"ion_formed": "[CH2-]C(=O)OCCCCC", "atom": "C", "deprotonation_enthalpy_ev": 16.134}